## Conformers, computed (gas phase, atoms numbered as in the SMILES, hydrogens last, ±0.004 eV)

### C=C(/C=C\c1ccco1)CC#N

| conformer | shape | ΔE (eV) |
| --- | --- | --- |
| 1 | C1-C2-C3-C4 118°; C3-C4-C5-C6 177°; C1-C2-C10-C11 -8° | 0.000 |
| 2 | C1-C2-C3-C4 170°; C3-C4-C5-C6 162°; C1-C2-C10-C11 14° | 0.001 |
| 3 | C1-C2-C3-C4 55°; C3-C4-C5-C6 2°; C1-C2-C10-C11 2° | 0.009 |
| 4 | C1-C2-C3-C4 52°; C3-C4-C5-C6 -177°; C1-C2-C10-C11 1° | 0.019 |

### C=C(/C=C/c1ccco1)CCO

| conformer | shape | ΔE (eV) |
| --- | --- | --- |
| 1 | C1-C2-C3-C4 -178°; C3-C4-C5-C6 180°; C1-C2-C10-C11 -12°; C2-C10-C11-O12 -67°; C10-C11-O12-H24 52° | 0.000 |
| 2 | C1-C2-C3-C4 -180°; C3-C4-C5-C6 -2°; C1-C2-C10-C11 -97°; C2-C10-C11-O12 63°; C10-C11-O12-H24 -54° | 0.001 |
| 3 | C1-C2-C3-C4 177°; C3-C4-C5-C6 179°; C1-C2-C10-C11 101°; C2-C10-C11-O12 176°; C10-C11-O12-H24 179° | 0.008 |
| 4 | C1-C2-C3-C4 -180°; C3-C4-C5-C6 -180°; C1-C2-C10-C11 0°; C2-C10-C11-O12 180°; C10-C11-O12-H24 -179° | 0.026 |
| 5 | C1-C2-C3-C4 -180°; C3-C4-C5-C6 -180°; C1-C2-C10-C11 -2°; C2-C10-C11-O12 66°; C10-C11-O12-H24 54° | 0.046 |

### C=C(/C=C\c1ccco1)CCO

| conformer | shape | ΔE (eV) |
| --- | --- | --- |
| 1 | C1-C2-C3-C4 58°; C3-C4-C5-C6 -169°; C1-C2-C10-C11 -109°; C2-C10-C11-O12 62°; C10-C11-O12-H24 -63° | 0.000 |
| 2 | C1-C2-C3-C4 -67°; C3-C4-C5-C6 15°; C1-C2-C10-C11 117°; C2-C10-C11-O12 -62°; C10-C11-O12-H24 70° | 0.040 |
| 3 | C1-C2-C3-C4 120°; C3-C4-C5-C6 -14°; C1-C2-C10-C11 98°; C2-C10-C11-O12 -64°; C10-C11-O12-H24 49° | 0.078 |
| 4 | C1-C2-C3-C4 56°; C3-C4-C5-C6 -164°; C1-C2-C10-C11 -85°; C2-C10-C11-O12 -60°; C10-C11-O12-H24 71° | 0.093 |
| 5 | C1-C2-C3-C4 167°; C3-C4-C5-C6 141°; C1-C2-C10-C11 108°; C2-C10-C11-O12 -63°; C10-C11-O12-H24 50° | 0.116 |

### C=C(/C=C/c1ccco1)CF

| conformer | shape | ΔE (eV) |
| --- | --- | --- |
| 1 | C1-C2-C3-C4 -180°; C3-C4-C5-C6 -180°; C1-C2-C10-F11 0° | 0.000 |
| 2 | C1-C2-C3-C4 -180°; C3-C4-C5-C6 0°; C1-C2-C10-F11 0° | 0.052 |
| 3 | C1-C2-C3-C4 34°; C3-C4-C5-C6 -178°; C1-C2-C10-F11 4° | 0.102 |
| 4 | C1-C2-C3-C4 34°; C3-C4-C5-C6 10°; C1-C2-C10-F11 4° | 0.164 |